# Bonds broken and formed, computed (isolated molecules, 298.15 K, bond dissociation enthalpies in kcal/mol, from a machine-learned potential, ±0.5 kcal/mol)

CNC1CCCCCC1 + water (O) -> methanol (CO) + NC1CCCCCC1; broken C-N in CNC1CCCCCC1 81.0, O-H in water (O) 118.6; formed C-O in methanol (CO) 91.8, N-H in NC1CCCCCC1 100.2; ΔH 199.6 - 192.0 = 7.6 kcal/mol

NCN=CCCO + bromine (BrBr) -> NCN=CCBr + OCBr; broken C-C in NCN=CCCO 78.7, Br-Br in bromine (BrBr) 46.0; formed C-Br in NCN=CCBr 59.0, C-Br in OCBr 68.7; ΔH 124.7 - 127.7 = -3.0 kcal/mol